## Calculated isomers (gas phase, 298.15 K)

### C8H16O2SSi (±0.9 kJ/mol)

isomer	ΔH relative to the lowest isomer listed (kJ/mol)
C=C[C@H]([SiH3])C[C@H](C=C)S(C)(=O)=O	1.9
C=C[C@H]([SiH3])C[C@@H](C=C)S(C)(=O)=O	0.0

### C9H12O3 (±2 kJ/mol)

isomer	ΔH relative to the lowest isomer listed (kJ/mol)
CC#CCOC(=O)/C=C/COC	52.3
O=C(/C=C\C1CC1)OC[C@H]1CO1	36.5
C=C(C)COC(=O)/C=C/[C@H]1CO1	0.0

### C11H13NO2 (±1 kJ/mol)

isomer	ΔH relative to the lowest isomer listed (kJ/mol)
CO/C=N\C(=O)Cc1ccc(C)cc1	16.7
CO/C=N/C(=O)Cc1ccc(C)cc1	0.0